Calculated proton affinities (isolated molecules, 298.15 K, ±0.02 eV):

**CC(C)c1ccc(-c2ccccc2)cn1**

| ion formed | atom | proton affinity (eV) |
| --- | --- | --- |
| CC(C)c1ccc(-c2ccccc2)c[nH+]1 | N | 10.030 |

**CC(C)c1ccc(-c2ccccc2)nc1**

| ion formed | atom | proton affinity (eV) |
| --- | --- | --- |
| CC(C)c1ccc(-c2ccccc2)[nH+]c1 | N | 10.083 |

**CC(C)c1ccc(Br)nc1**

| ion formed | atom | proton affinity (eV) |
| --- | --- | --- |
| CC(C)c1ccc(Br)[nH+]c1 | N | 9.592 |

**CC(C)c1ccc(C#N)cn1**

| ion formed | atom | proton affinity (eV) |
| --- | --- | --- |
| CC(C)c1ccc(C#N)c[nH+]1 | N | 9.340 |
| CC(C)c1ccc(C#[NH+])cn1 | N | 8.365 |

**CC(C)c1ccc(C(=O)O)cn1**

| ion formed | atom | proton affinity (eV) |
| --- | --- | --- |
| CC(C)c1ccc(C(=O)O)c[nH+]1 | N | 9.695 |
| CC(C)c1ccc(C(O)=[OH+])cn1 | O | 8.465 |

**CC(C)c1ccc(C(=O)O)nc1**

| ion formed | atom | proton affinity (eV) |
| --- | --- | --- |
| CC(C)c1ccc(C(=O)O)[nH+]c1 | N | 9.654 |
| CC(C)c1ccc(C(O)=[OH+])nc1 | O | 8.929 |

**CC(C)c1ccc(C(C)(C)C)cn1**

| ion formed | atom | proton affinity (eV) |
| --- | --- | --- |
| CC(C)c1ccc(C(C)(C)C)c[nH+]1 | N | 10.119 |

**CC(C)c1ccc(C(C)(C)C)nc1**

| ion formed | atom | proton affinity (eV) |
| --- | --- | --- |
| CC(C)c1ccc(C(C)(C)C)[nH+]c1 | N | 10.121 |

**CC(C)c1ccc(C(F)(F)F)nc1**

| ion formed | atom | proton affinity (eV) |
| --- | --- | --- |
| CC(C)c1ccc(C(F)(F)F)[nH+]c1 | N | 9.397 |

**CC(C)c1ccc(C(N)=O)cn1**

| ion formed | atom | proton affinity (eV) |
| --- | --- | --- |
| CC(C)c1ccc(C(N)=O)c[nH+]1 | N | 9.802 |
| CC(C)c1ccc(C(N)=[OH+])cn1 | O | 9.161 |

**CC(C)c1ccc(C2CC2)nc1**

| ion formed | atom | proton affinity (eV) |
| --- | --- | --- |
| CC(C)c1ccc(C2CC2)[nH+]c1 | N | 10.042 |

**CC(C)c1ccc(C=O)cn1**

| ion formed | atom | proton affinity (eV) |
| --- | --- | --- |
| CC(C)c1ccc(C=O)c[nH+]1 | N | 9.609 |
| CC(C)c1ccc(C=[OH+])cn1 | O | 8.650 |